Calculated electron affinities of radicals (isolated molecules, 298.15 K, ±0.02 eV)

| radical | anion | electron affinity (eV) |
| --- | --- | --- |
| [CH2]S(=O)(=O)c1ccc(SC)s1 | [CH2-]S(=O)(=O)c1ccc(SC)s1 | 2.571 |